## Conformers (calculated, isolated molecules, atoms numbered as in the SMILES, hydrogens last, from a machine-learned potential, ±0.1 kcal/mol)

### CCN1CCC([N+](=O)[O-])CC1

conformer,shape,relative energy (kcal/mol)
1,C1-C2-N3-C4 -68°; C5-C6-N7-O8 60°; C2 on N3 equatorial; N7 on C6 equatorial,0.00
2,C1-C2-N3-C4 -64°; C5-C6-N7-O8 119°; C2 on N3 equatorial; N7 on C6 equatorial,1.03
3,C1-C2-N3-C4 -170°; C5-C6-N7-O8 -64°; C2 on N3 equatorial; N7 on C6 axial,1.69
4,C1-C2-N3-C4 66°; C5-C6-N7-O8 62°; C2 on N3 axial; N7 on C6 equatorial,2.52
5,C1-C2-N3-C4 63°; C5-C6-N7-O8 -62°; C2 on N3 equatorial; N7 on C6 axial,2.54

### CN(C)C1CCN(C(C)(C)C)CC1

conformer,shape,relative energy (kcal/mol)
1,C1-N2-C4-C5 -180°; C6-N7-C8-C9 -63°; N2 on C4 equatorial; C8 on N7 equatorial,0.00
2,C1-N2-C4-C5 60°; C6-N7-C8-C9 64°; N2 on C4 axial; C8 on N7 equatorial,0.91
3,C1-N2-C4-C5 60°; C6-N7-C8-C9 54°,4.82
4,C1-N2-C4-C5 -56°; C6-N7-C8-C9 61°; N2 on C4 axial; C8 on N7 equatorial,5.01
5,C1-N2-C4-C5 -65°; C6-N7-C8-C9 -67°,5.39

### CN(C)C1CCN(C(F)(F)F)CC1

conformer,shape,relative energy (kcal/mol)
1,C1-N2-C4-C5 58°; C6-N7-C8-F9 56°; N2 on C4 equatorial; C8 on N7 equatorial,0.00
2,C1-N2-C4-C5 59°; C6-N7-C8-F9 173°; N2 on C4 axial; C8 on N7 axial,2.07
3,C1-N2-C4-C5 -56°; C6-N7-C8-F9 64°; N2 on C4 axial; C8 on N7 equatorial,4.84
4,C1-N2-C4-C5 -59°; C6-N7-C8-F9 -70°,5.25
5,C1-N2-C4-C5 -167°; C6-N7-C8-F9 -168°,5.46

### CN(C)C1CCN(C2CC2)CC1

conformer,shape,relative energy (kcal/mol)
1,C1-N2-C4-C5 180°; C6-N7-C8-C9 -153°; N2 on C4 equatorial; C8 on N7 equatorial,0.00
2,C1-N2-C4-C5 178°; C6-N7-C8-C9 -151°; N2 on C4 axial; C8 on N7 axial,3.41
3,C1-N2-C4-C5 179°; C6-N7-C8-C9 149°; N2 on C4 equatorial; C8 on N7 equatorial,4.41
4,C1-N2-C4-C5 -71°; C6-N7-C8-C9 153°; N2 on C4 equatorial; C8 on N7 equatorial,4.61
5,C1-N2-C4-C5 179°; C6-N7-C8-C9 -83°,5.95

### CN(C)C1CCN(CN)CC1

conformer,shape,relative energy (kcal/mol)
1,C1-N2-C4-C5 56°; C6-N7-C8-N9 -168°; N7-C8-N9-H25 -70°; N2 on C4 equatorial; C8 on N7 equatorial,0.00
2,C1-N2-C4-C5 -71°; C6-N7-C8-N9 64°; N7-C8-N9-H25 -60°; N2 on C4 equatorial; C8 on N7 equatorial,0.21
3,C1-N2-C4-C5 -71°; C6-N7-C8-N9 -169°; N7-C8-N9-H25 69°; N2 on C4 equatorial; C8 on N7 equatorial,0.57
4,C1-N2-C4-C5 -71°; C6-N7-C8-N9 64°; N7-C8-N9-H25 154°; N2 on C4 equatorial; C8 on N7 equatorial,1.31

### CN(C)C1CCN(Cl)CC1

conformer,shape,relative energy (kcal/mol)
1,C1-N2-C4-C5 -180°; N2 on C4 equatorial; Cl8 on N7 equatorial,0.00
2,C1-N2-C4-C5 72°; N2 on C4 equatorial; Cl8 on N7 equatorial,0.27
3,C1-N2-C4-C5 180°; N2 on C4 equatorial; Cl8 on N7 axial,1.54
4,C1-N2-C4-C5 -72°; N2 on C4 equatorial; Cl8 on N7 axial,1.60
5,C1-N2-C4-C5 179°,6.42